Calculated acidities (gas phase, 298.15 K, ±0.4 kcal/mol):

C=CCOC=CCC(C)=O

ion formed: atom, deprotonation enthalpy (kcal/mol)
C=CCOC=C[CH-]C(C)=O: C, 355.0
C=CCOC=CCC([CH2-])=O: C, 364.3

C=CCOC=CN

C=CCOC=C[NH-]: N, 374.3

C=CCOC=CO

C=CCOC=C[O-]: O, 355.5

C=COCC#N

C=CO[CH-]C#N: C, 367.8

C=COCC(=O)O

C=COCC(=O)[O-]: O, 337.0
C=CO[CH-]C(=O)O: C, 363.7

C=COCC(=O)OC

C=CO[CH-]C(=O)OC: C, 366.8